Calculated bonds broken and formed (gas phase, 298.15 K, bond dissociation enthalpies in kcal/mol, machine-learned potential, ±0.5 kcal/mol)

C=C(C(C)=O)C1CC1 + chlorine (ClCl) → acetyl chloride (CC(=O)Cl) + C=C(Cl)C1CC1: ΔH -27.3 kcal/mol
  broken: C-C in C=C(C(C)=O)C1CC1 91.8, Cl-Cl in chlorine (ClCl) 57.8
  formed: C-Cl in acetyl chloride (CC(=O)Cl) 84.2, C-Cl in C=C(Cl)C1CC1 92.7

C=C(C)C(=C)C1CC1 + hydrogen peroxide (OO) → C=C(C)O + C=C(O)C1CC1: ΔH -58.2 kcal/mol
  broken: C-C in C=C(C)C(=C)C1CC1 108.7, O-O in hydrogen peroxide (OO) 50.1
  formed: C-O in C=C(C)O 109.7, C-O in C=C(O)C1CC1 107.3

C=C(C)C(=C[Si](C)(C)C)C1CC1 + hydrogen ([H][H]) → C=C(C)C=C[Si](C)(C)C + cyclopropane (C1CC1): ΔH -9.3 kcal/mol
  broken: C-C in C=C(C)C(=C[Si](C)(C)C)C1CC1 95.0, H-H in hydrogen ([H][H]) 104.1
  formed: C-H in C=C(C)C=C[Si](C)(C)C 99.7, C-H in cyclopropane (C1CC1) 108.7